**Tautomers, computed (gas phase, 298.15 K, ±0.5 kcal/mol)**

| tautomer A | tautomer B | ΔH (A to B) (kcal/mol) | ΔG (A to B) (kcal/mol) |
| --- | --- | --- | --- |
| CS(=O)(=O)N1CCC(O)C=C1O | CS(=O)(=O)N1CCC(O)CC1=O | -15.0 | -15.1 |
| CS(=O)(=O)N1CCC(S)C=C1O | CS(=O)(=O)N1CCC(S)CC1=O | -14.8 | -15.3 |
| CSC1C=C(O)N(C(C)(C)C)CC1 | CSC1CCN(C(C)(C)C)C(=O)C1 | -22.2 | -22.2 |
| CSC1C=C(O)N(C(F)(F)F)CC1 | CSC1CCN(C(F)(F)F)C(=O)C1 | -17.9 | -18.0 |
| CSC1C=C(O)N(C)CC1 | CSC1CCN(C)C(=O)C1 | -21.5 | -22.0 |
| CSC1C=C(O)N(C2CC2)CC1 | CSC1CCN(C2CC2)C(=O)C1 | -20.4 | -20.8 |